Computed conformers (isolated molecules, atoms numbered as in the SMILES, hydrogens last, ±0.004 eV)

C[C@H](CS)c1cnnc(C(=O)Nc2cncs2)c1N

| conformer | shape | relative energy (eV) |
| --- | --- | --- |
| 1 | C1-C2-C3-S4 66°; C2-C3-S4-H26 74°; C1-C2-C5-C6 22°; N8-C9-C10-O11 -177°; C9-C10-N12-C13 -179°; hydrogen bond N19-H···O11 1.90 Å | 0.000 |
| 2 | C1-C2-C3-S4 176°; C2-C3-S4-H26 -68°; C1-C2-C5-C6 99°; N8-C9-C10-O11 179°; C9-C10-N12-C13 180°; hydrogen bond N19-H···O11 1.90 Å | 0.028 |
| 3 | C1-C2-C3-S4 69°; C2-C3-S4-H26 -70°; C1-C2-C5-C6 23°; N8-C9-C10-O11 -177°; C9-C10-N12-C13 -179°; hydrogen bond N19-H···O11 1.90 Å | 0.048 |
| 4 | C1-C2-C3-S4 171°; C2-C3-S4-H26 68°; C1-C2-C5-C6 -115°; N8-C9-C10-O11 179°; C9-C10-N12-C13 179°; hydrogen bond N12-H···N8 2.06 Å; hydrogen bond N19-H···O11 1.87 Å | 0.099 |
| 5 | C1-C2-C3-S4 64°; C2-C3-S4-H26 72°; C1-C2-C5-C6 61°; N8-C9-C10-O11 -177°; C9-C10-N12-C13 180°; hydrogen bond N12-H···N8 2.07 Å; hydrogen bond N19-H···O11 1.88 Å | 0.115 |

O=C(Cl)C(=O)[N+](=O)[O-]

| conformer | shape | relative energy (eV) |
| --- | --- | --- |
| 1 | O1-C2-C4-O5 -81°; C2-C4-N6-O7 178° | 0.000 |
| 2 | O1-C2-C4-O5 -180°; C2-C4-N6-O7 -1° | 0.221 |